Bond strengths, computed (isolated molecules, 298.15 K, ±0.5 kcal/mol)

COc1ccc(-c2nccc(C=O)n2)cc1:

| bond | radicals formed | bond dissociation enthalpy (kcal/mol) |
| --- | --- | --- |
| C-O | methyl radical, [CH3] + [O]c1ccc(-c2nccc(C=O)n2)cc1 | 64.7 |
| C-O | methoxy radical, C[O] + O=Cc1ccnc(-c2cc[c]cc2)n1 | 102.8 |
| C-C | COc1cc[c]cc1 + O=Cc1ccn[c]n1 | 120.3 |
| C-C | COc1ccc(-c2n[c]ccn2)cc1 + formyl radical, [CH]=O | 91.3 |
| C-H | [CH2]Oc1ccc(-c2nccc(C=O)n2)cc1 + hydrogen atom, [H] | 97.9 |
| C-H | COc1[c]cc(-c2nccc(C=O)n2)cc1 + hydrogen atom, [H] | 112.6 |
| C-H | COc1c[c]c(-c2nccc(C=O)n2)cc1 + hydrogen atom, [H] | 113.6 |
| C-H | COc1ccc(-c2n[c]cc(C=O)n2)cc1 + hydrogen atom, [H] | 106.5 |
| C-H | COc1ccc(-c2nc[c]c(C=O)n2)cc1 + hydrogen atom, [H] | 116.7 |
| C-H | COc1ccc(-c2nccc([C]=O)n2)cc1 + hydrogen atom, [H] | 93.6 |

COc1ccc(-c2nccc(SC)n2)cc1:

| bond | radicals formed | bond dissociation enthalpy (kcal/mol) |
| --- | --- | --- |
| C-O | methyl radical, [CH3] + CSc1ccnc(-c2ccc([O])cc2)n1 | 63.9 |
| C-O | methoxy radical, C[O] + CSc1ccnc(-c2cc[c]cc2)n1 | 102.5 |
| C-C | COc1cc[c]cc1 + CSc1ccn[c]n1 | 119.3 |
| C-S | COc1ccc(-c2n[c]ccn2)cc1 + C[S] | 84.6 |
| C-S | COc1ccc(-c2nccc([S])n2)cc1 + methyl radical, [CH3] | 77.1 |
| C-H | [CH2]Oc1ccc(-c2nccc(SC)n2)cc1 + hydrogen atom, [H] | 97.7 |
| C-H | COc1[c]cc(-c2nccc(SC)n2)cc1 + hydrogen atom, [H] | 112.5 |
| C-H | COc1c[c]c(-c2nccc(SC)n2)cc1 + hydrogen atom, [H] | 113.4 |
| C-H | COc1ccc(-c2n[c]cc(SC)n2)cc1 + hydrogen atom, [H] | 106.6 |
| C-H | COc1ccc(-c2nc[c]c(SC)n2)cc1 + hydrogen atom, [H] | 115.2 |
| C-H | [CH2]Sc1ccnc(-c2ccc(OC)cc2)n1 + hydrogen atom, [H] | 95.2 |

COc1ccnc(C#N)n1:

| bond | radicals formed | bond dissociation enthalpy (kcal/mol) |
| --- | --- | --- |
| C-O | methyl radical, [CH3] + N#Cc1nccc([O])n1 | 83.8 |
| C-O | methoxy radical, C[O] + N#Cc1n[c]ccn1 | 107.8 |
| C-C | COc1ccn[c]n1 + [C]#N | 125.1 |
| C-H | [CH2]Oc1ccnc(C#N)n1 + hydrogen atom, [H] | 99.7 |
| C-H | COc1[c]cnc(C#N)n1 + hydrogen atom, [H] | 116.5 |
| C-H | COc1c[c]nc(C#N)n1 + hydrogen atom, [H] | 109.2 |

COc1ccnc(C(=O)O)n1:

| bond | radicals formed | bond dissociation enthalpy (kcal/mol) |
| --- | --- | --- |
| C-O | methyl radical, [CH3] + [O]c1ccnc(C(=O)O)n1 | 83.6 |
| C-O | methoxy radical, C[O] + O=C(O)c1n[c]ccn1 | 108.3 |
| C-C | COc1ccn[c]n1 + O=[C]O | 99.9 |
| C-O | COc1ccnc([C]=O)n1 + hydroxyl radical, [OH] | 110.9 |
| C-H | [CH2]Oc1ccnc(C(=O)O)n1 + hydrogen atom, [H] | 99.7 |
| C-H | COc1[c]cnc(C(=O)O)n1 + hydrogen atom, [H] | 116.5 |
| C-H | COc1c[c]nc(C(=O)O)n1 + hydrogen atom, [H] | 109.6 |
| O-H | COc1ccnc(C([O])=O)n1 + hydrogen atom, [H] | 111.1 |

COc1ccnc(C(C)C)n1:

| bond | radicals formed | bond dissociation enthalpy (kcal/mol) |
| --- | --- | --- |
| C-O | methyl radical, [CH3] + CC(C)c1nccc([O])n1 | 80.0 |
| C-O | methoxy radical, C[O] + CC(C)c1n[c]ccn1 | 105.4 |
| C-C | COc1ccn[c]n1 + isopropyl radical, C[CH]C | 100.3 |
| C-C | C[CH]c1nccc(OC)n1 + methyl radical, [CH3] | 78.1 |
| C-H | [CH2]Oc1ccnc(C(C)C)n1 + hydrogen atom, [H] | 99.0 |
| C-H | COc1[c]cnc(C(C)C)n1 + hydrogen atom, [H] | 115.9 |
| C-H | COc1c[c]nc(C(C)C)n1 + hydrogen atom, [H] | 107.6 |
| C-H | COc1ccnc([C](C)C)n1 + hydrogen atom, [H] | 86.0 |
| C-H | [CH2]C(C)c1nccc(OC)n1 + hydrogen atom, [H] | 102.4 |

COc1ccnc(C(F)(F)F)n1:

| bond | radicals formed | bond dissociation enthalpy (kcal/mol) |
| --- | --- | --- |
| C-O | methyl radical, [CH3] + [O]c1ccnc(C(F)(F)F)n1 | 82.8 |
| C-O | methoxy radical, C[O] + FC(F)(F)c1n[c]ccn1 | 107.6 |
| C-C | COc1ccn[c]n1 + F[C](F)F | 103.5 |
| C-F | COc1ccnc([C](F)F)n1 + fluorine atom, [F] | 117.9 |
| C-H | [CH2]Oc1ccnc(C(F)(F)F)n1 + hydrogen atom, [H] | 99.6 |
| C-H | COc1[c]cnc(C(F)(F)F)n1 + hydrogen atom, [H] | 116.2 |
| C-H | COc1c[c]nc(C(F)(F)F)n1 + hydrogen atom, [H] | 108.9 |

COc1ccnc(C2CC2)n1:

| bond | radicals formed | bond dissociation enthalpy (kcal/mol) |
| --- | --- | --- |
| C-O | methyl radical, [CH3] + [O]c1ccnc(C2CC2)n1 | 79.7 |
| C-O | methoxy radical, C[O] + [c]1ccnc(C2CC2)n1 | 105.3 |
| C-C | COc1ccn[c]n1 + [CH]1CC1 | 113.3 |
| C-H | [CH2]Oc1ccnc(C2CC2)n1 + hydrogen atom, [H] | 98.9 |
| C-H | COc1[c]cnc(C2CC2)n1 + hydrogen atom, [H] | 116.2 |
| C-H | COc1c[c]nc(C2CC2)n1 + hydrogen atom, [H] | 107.4 |
| C-H | COc1ccnc([C]2CC2)n1 + hydrogen atom, [H] | 103.4 |
| C-H | COc1ccnc(C2[CH]C2)n1 + hydrogen atom, [H] | 109.0 |

COc1ccnc(CC(=O)O)n1:

| bond | radicals formed | bond dissociation enthalpy (kcal/mol) |
| --- | --- | --- |
| C-O | methyl radical, [CH3] + [O]c1ccnc(CC(=O)O)n1 | 81.6 |
| C-O | methoxy radical, C[O] + O=C(O)Cc1n[c]ccn1 | 107.2 |
| C-C | COc1ccn[c]n1 + [CH2]C(=O)O | 97.8 |
| C-C | [CH2]c1nccc(OC)n1 + O=[C]O | 83.1 |
| C-O | COc1ccnc(C[C]=O)n1 + hydroxyl radical, [OH] | 109.8 |
| C-H | [CH2]Oc1ccnc(CC(=O)O)n1 + hydrogen atom, [H] | 100.2 |
| C-H | COc1[c]cnc(CC(=O)O)n1 + hydrogen atom, [H] | 116.8 |
| C-H | COc1c[c]nc(CC(=O)O)n1 + hydrogen atom, [H] | 109.2 |
| C-H | COc1ccnc([CH]C(=O)O)n1 + hydrogen atom, [H] | 87.5 |
| O-H | COc1ccnc(CC([O])=O)n1 + hydrogen atom, [H] | 110.7 |